# Computed conformers (isolated molecules, atoms numbered as in the SMILES, hydrogens last, machine-learned potential, ±0.1 kcal/mol)

## CC(=O)Nc1cccc(C(=O)CC(N)=O)c1

| conformer | shape | energy above the lowest (kcal/mol) |
| --- | --- | --- |
| 1 | C1-C2-N4-C5 177°; C2-N4-C5-C6 -1°; C8-C9-C10-O11 -15°; C9-C10-C12-C13 86°; C10-C12-C13-N14 64° | 0.00 |
| 2 | C1-C2-N4-C5 176°; C2-N4-C5-C6 6°; C8-C9-C10-O11 165°; C9-C10-C12-C13 90°; C10-C12-C13-N14 61° | 0.46 |
| 3 | C1-C2-N4-C5 -176°; C2-N4-C5-C6 0°; C8-C9-C10-O11 -173°; C9-C10-C12-C13 170°; C10-C12-C13-N14 23°; hydrogen bond N14-H···O11 1.94 Å | 0.72 |
| 4 | C1-C2-N4-C5 -175°; C2-N4-C5-C6 174°; C8-C9-C10-O11 -12°; C9-C10-C12-C13 -165°; C10-C12-C13-N14 -30°; hydrogen bond N14-H···O11 1.95 Å | 1.12 |
| 5 | C1-C2-N4-C5 177°; C2-N4-C5-C6 2°; C8-C9-C10-O11 5°; C9-C10-C12-C13 169°; C10-C12-C13-N14 21°; hydrogen bond N14-H···O11 1.93 Å | 1.42 |

## Cc1c(NN)c2c(c3ncnnc13)OCC[C@@]2(C)S/C=N/O

| conformer | shape | energy above the lowest (kcal/mol) |
| --- | --- | --- |
| 1 | C2-C3-N4-N5 -56°; C3-N4-N5-H27 153°; C16-C17-S19-C20 80°; C17-S19-C20-N21 138°; C20-N21-O22-H38 176° | 0.00 |
| 2 | C2-C3-N4-N5 68°; C3-N4-N5-H27 24°; C16-C17-S19-C20 76°; C17-S19-C20-N21 -135°; C20-N21-O22-H38 -179° | 0.76 |
| 3 | C2-C3-N4-N5 69°; C3-N4-N5-H27 25°; C16-C17-S19-C20 -73°; C17-S19-C20-N21 -140°; C20-N21-O22-H38 -179° | 1.08 |
| 4 | C2-C3-N4-N5 -56°; C3-N4-N5-H27 -25°; C16-C17-S19-C20 75°; C17-S19-C20-N21 -151°; C20-N21-O22-H38 -178° | 1.41 |
| 5 | C2-C3-N4-N5 -52°; C3-N4-N5-H27 -25°; C16-C17-S19-C20 -72°; C17-S19-C20-N21 -139°; C20-N21-O22-H38 -179° | 2.01 |